Bond lengths and angles, computed (isolated molecules, atoms numbered as in the SMILES, hydrogens last)

CC(=O)NC[C@@H](CC=O)CC(=O)O

bond: length (Å)
C1-C2: 1.509
C2=O3: 1.219
C2-N4: 1.359
N4-C5: 1.449
C5-C6: 1.533
C6-C7: 1.525
C7-C8: 1.499
C8=O9: 1.210
C6-C10: 1.524
C10-C11: 1.503
C11=O12: 1.204
C11-O13: 1.349

angle: value (degrees)
C1-C2-O3: 122.2
C1-C2-N4: 116.0
O3-C2-N4: 121.8
C2-N4-C5: 121.2
N4-C5-C6: 113.6
C5-C6-C7: 113.2
C5-C6-C10: 108.2
C7-C6-C10: 113.0
C6-C7-C8: 117.3
C7-C8-O9: 125.7
C6-C10-C11: 113.9
C10-C11-O12: 126.5
C10-C11-O13: 111.3
O12-C11-O13: 122.3

CC(=O)NC[C@@H](CC=O)[S@](C)=O

bond: length (Å)
C1-C2: 1.508
C2=O3: 1.223
C2-N4: 1.355
N4-C5: 1.443
C5-C6: 1.525
C6-C7: 1.517
C7-C8: 1.500
C8=O9: 1.210
C6-S10: 1.851
S10-C11: 1.792
S10=O12: 1.493

angle: value (degrees)
C1-C2-O3: 121.9
C1-C2-N4: 115.5
O3-C2-N4: 122.6
C2-N4-C5: 121.8
N4-C5-C6: 113.5
C5-C6-C7: 113.4
C5-C6-S10: 109.4
C7-C6-S10: 108.8
C6-C7-C8: 112.1
C7-C8-O9: 123.5
C6-S10-C11: 96.8
C6-S10-O12: 106.8
C11-S10-O12: 106.1

CC(=O)NC[C@@H](CC=O)c1ccncc1

bond: length (Å)
C1-C2: 1.508
C2=O3: 1.221
C2-N4: 1.358
N4-C5: 1.449
C5-C6: 1.539
C6-C7: 1.522
C7-C8: 1.508
C8=O9: 1.207
C6-C10: 1.507
C10:C11: 1.393
C11:C12: 1.392
C12:N13: 1.334
N13:C14: 1.336
C14:C15: 1.388
C15:C10: 1.394

angle: value (degrees)
C1-C2-O3: 122.0
C1-C2-N4: 115.8
O3-C2-N4: 122.3
C2-N4-C5: 122.2
N4-C5-C6: 113.5
C5-C6-C7: 110.9
C5-C6-C10: 110.0
C7-C6-C10: 113.6
C6-C7-C8: 112.6
C7-C8-O9: 123.7
C6-C10-C11: 123.2
C6-C10-C15: 120.0
C11-C10-C15: 116.7
C10-C11-C12: 119.4

CC(=O)O[C@@H](C)CC=O

bond: length (Å)
C1-C2: 1.500
C2=O3: 1.205
C2-O4: 1.345
O4-C5: 1.446
C5-C6: 1.510
C5-C7: 1.518
C7-C8: 1.502
C8=O9: 1.207

angle: value (degrees)
C1-C2-O3: 125.4
C1-C2-O4: 110.9
O3-C2-O4: 123.7
C2-O4-C5: 116.3
O4-C5-C6: 105.9
O4-C5-C7: 109.0
C6-C5-C7: 113.2
C5-C7-C8: 113.8
C7-C8-O9: 124.7

CC(=O)O[C@@H](CC=O)C[C@@H]1CO1

bond: length (Å)
C1-C2: 1.498
C2=O3: 1.204
C2-O4: 1.350
O4-C5: 1.443
C5-C6: 1.515
C6-C7: 1.503
C7=O8: 1.205
C5-C9: 1.521
C9-C10: 1.500
C10-C11: 1.460
C11-O12: 1.430
O12-C10: 1.434

angle: value (degrees)
C1-C2-O3: 125.7
C1-C2-O4: 110.8
O3-C2-O4: 123.5
C2-O4-C5: 116.0
O4-C5-C6: 105.5
O4-C5-C9: 109.9
C6-C5-C9: 113.5
C5-C6-C7: 111.2
C6-C7-O8: 124.5
C5-C9-C10: 111.9
C9-C10-C11: 121.8
C9-C10-O12: 116.7
C11-C10-O12: 59.2
C10-C11-O12: 59.5

CC(=O)O[C@@H](CC=O)C[C@H]1CO1

bond: length (Å)
C1-C2: 1.499
C2=O3: 1.203
C2-O4: 1.348
O4-C5: 1.447
C5-C6: 1.516
C6-C7: 1.502
C7=O8: 1.208
C5-C9: 1.522
C9-C10: 1.499
C10-C11: 1.460
C11-O12: 1.431
O12-C10: 1.438

angle: value (degrees)
C1-C2-O3: 125.4
C1-C2-O4: 110.8
O3-C2-O4: 123.8
C2-O4-C5: 116.1
O4-C5-C6: 104.9
O4-C5-C9: 109.8
C6-C5-C9: 114.1
C5-C6-C7: 113.8
C6-C7-O8: 124.5
C5-C9-C10: 113.3
C9-C10-C11: 121.1
C9-C10-O12: 115.9
C11-C10-O12: 59.2
C10-C11-O12: 59.6